Computed enthalpies of isomers (gas phase, 298.15 K, from a machine-learned potential, ±0.01 eV)

**C13H15NO**

isomer	relative enthalpy (eV)
C=CC/C=C\c1cccc(NC(C)=O)c1	0.044
C=CC/C=C/c1cccc(NC(C)=O)c1	0.000

**C11H15F3NPS**

isomer	relative enthalpy (eV)
C=C[C@]1(C(F)(F)F)CCS[C@](C#N)(P(C)C)C1	0.058
C=C[C@]1(C(F)(F)F)CCS[C@@](C#N)(P(C)C)C1	0.000

**C8H13NO2**

isomer	relative enthalpy (eV)
CCC/C=C\C(=O)CC(N)=O	0.106
CCC/C=C/C(=O)CC(N)=O	0.000

**C6H10BrNS**

isomer	relative enthalpy (eV)
C=C[C@H](CN)S/C=C/Br	0.040
C=C[C@H](CN)S/C=C\Br	0.000